**Deprotonation enthalpies (calculated, gas phase, 298.15 K, machine-learned potential, ±2 kJ/mol)**

**CC(=O)OC(C)C1CCC1**

{"ion_formed": "[CH2-]C(=O)OC(C)C1CCC1", "atom": "C", "deprotonation_enthalpy_kj_per_mol": 1552.9}

**CC(=O)OC(C)C1CO1**

{"ion_formed": "[CH2-]C(=O)OC(C)C1CO1", "atom": "C", "deprotonation_enthalpy_kj_per_mol": 1535.6}

**CC(=O)OC(C)CC#N**

{"ion_formed": "[CH2-]C(=O)OC(C)CC#N", "atom": "C", "deprotonation_enthalpy_kj_per_mol": 1512.2}

**CC(=O)OC(C)CCF**

{"ion_formed": "[CH2-]C(=O)OC(C)CCF", "atom": "C", "deprotonation_enthalpy_kj_per_mol": 1534.3}

**CC(=O)OC(C)CCO**

{"ion_formed": "[CH2-]C(=O)OC(C)CCO", "atom": "C", "deprotonation_enthalpy_kj_per_mol": 1514.8}
{"ion_formed": "CC(=O)OC(C)CC[O-]", "atom": "O", "deprotonation_enthalpy_kj_per_mol": 1568.4}

**CC(=O)OC(C)CCc1ccccc1**

{"ion_formed": "[CH2-]C(=O)OC(C)CCc1ccccc1", "atom": "C", "deprotonation_enthalpy_kj_per_mol": 1539.7}

**CC(=O)OC(C)CCl**

{"ion_formed": "[CH2-]C(=O)OC(C)CCl", "atom": "C", "deprotonation_enthalpy_kj_per_mol": 1527.8}

**CC(=O)OC(C)CS**

{"ion_formed": "CC(=O)OC(C)C[S-]", "atom": "S", "deprotonation_enthalpy_kj_per_mol": 1459.3}
{"ion_formed": "[CH2-]C(=O)OC(C)CS", "atom": "C", "deprotonation_enthalpy_kj_per_mol": 1532.1}

**CC(=O)OC(C)CS(C)=O**

{"ion_formed": "[CH2-]C(=O)OC(C)CS(C)=O", "atom": "C", "deprotonation_enthalpy_kj_per_mol": 1514.3}
{"ion_formed": "CC(=O)OC(C)[CH-]S(C)=O", "atom": "C", "deprotonation_enthalpy_kj_per_mol": 1524.0}
{"ion_formed": "[CH2-]S(=O)CC(C)OC(C)=O", "atom": "C", "deprotonation_enthalpy_kj_per_mol": 1549.7}

**CC(=O)OC(C)C[N+](=O)[O-]**

{"ion_formed": "CC(=O)OC(C)[CH-][N+](=O)[O-]", "atom": "C", "deprotonation_enthalpy_kj_per_mol": 1456.5}
{"ion_formed": "[CH2-]C(=O)OC(C)C[N+](=O)[O-]", "atom": "C", "deprotonation_enthalpy_kj_per_mol": 1516.3}

**CC(=O)OC(C)Cc1ccc(C#N)cc1**

{"ion_formed": "[CH2-]C(=O)OC(C)Cc1ccc(C#N)cc1", "atom": "C", "deprotonation_enthalpy_kj_per_mol": 1509.6}

**CC(=O)OC(C)Cc1ccc([N+](=O)[O-])cc1**

{"ion_formed": "[CH2-]C(=O)OC(C)Cc1ccc([N+](=O)[O-])cc1", "atom": "C", "deprotonation_enthalpy_kj_per_mol": 1507.9}